Isomers, calculated (gas phase, 298.15 K):

C6H4N2S (±0.4 kcal/mol):

isomer	ΔH relative to the lowest isomer listed (kcal/mol)
N#Cc1ccc(S)nc1	0.0
N#Cc1cc(S)ccn1	3.3

C9H11F3N4O (±0.3 kcal/mol):

isomer	ΔH relative to the lowest isomer listed (kcal/mol)
CC(C)(C)c1nc(/C=N/O)nnc1C(F)(F)F	0.0
CC(C)(C)c1nc(/C=N\O)nnc1C(F)(F)F	0.5

C5H8O3 (±0.4 kcal/mol):

isomer	ΔH relative to the lowest isomer listed (kcal/mol)
O=C(O)C/C=C/CO	0.0
CC(=O)C[C@@H](O)C=O	3.0
O=C(/C=C\O)CCO	3.2
C=COCCC(=O)O	4.1
CO[C@@H]1CCOC1=O	5.0
C=COCOC(C)=O	10.3
O=C[C@@H](/C=C\O)CO	16.9
COCC(C=O)C=O	25.9
CC/C=C/C(=O)OO	53.8
CC(=O)C/C=C\OO	71.3
C1OO[C@@H](C2CC2)O1	86.5
C=CC[C@@H]1COOO1	129.9

C5H8N2O2 (±0.19 kcal/mol):

isomer	ΔH relative to the lowest isomer listed (kcal/mol)
CC(=O)O/N=C/C=C\N	0.0
CC(=O)O/N=C\C=C\N	3.9
CC(=O)O/N=C/C=C/N	4.5
CC(=O)O/N=C\C=C/N	5.3

C8H17ClN2 (±0.5 kcal/mol):

isomer	ΔH relative to the lowest isomer listed (kcal/mol)
CN(C)[C@@H]1CCC[C@@H](Cl)CN1	0.0
CC(C)(C)N1CCN(Cl)CC1	18.0

C8H12N2S2 (±0.5 kcal/mol):

isomer	ΔH relative to the lowest isomer listed (kcal/mol)
c1c[nH]c(SC[C@@H]2CCCS2)n1	0.0
CS[C@@H]1CCc2nnsc2CC1	16.2

C5H8F3NO2 (±0.2 kcal/mol):

isomer	ΔH relative to the lowest isomer listed (kcal/mol)
C/N=C(\COC(F)(F)F)OC	0.0
C/N=C(/COC(F)(F)F)OC	3.1

C12H23N3O2S (±0.3 kcal/mol):

isomer	ΔH relative to the lowest isomer listed (kcal/mol)
CN(C)[C@@]12N[C@@H](C(C)(C)C)C[C@]1(/C=N/O)CSO2	0.0
CN(C)[C@@]12N[C@@H](C(C)(C)C)C[C@]1(/C=N\O)CSO2	1.1
CN(C)[C@@]12N[C@@H](C(C)(C)C)C[C@@]1(/C=N/O)CSO2	21.5
CN(C)[C@@]12N[C@@H](C(C)(C)C)C[C@@]1(/C=N\O)CSO2	22.6